Isomers of C13H18ClN3O2 (computed, gas phase, 298.15 K, ±0.3 kcal/mol)

isomer                                     ΔH relative to the lowest isomer listed (kcal/mol)
CNc1ccc(NC(=O)N[C@@H]2C[C@H]2OC)c(C)c1Cl   0.0
CNc1ccc(NC(=O)N[C@@H]2C[C@@H]2OC)c(C)c1Cl  0.7